## Reaction thermochemistry (computed, isolated molecules, 298.15 K, ±2 kJ/mol)

reaction: reaction enthalpy (kJ/mol)
CN=C(C)S(C)(=O)=O + chlorine, ClCl -> CC(=NCCl)S(C)(=O)=O + hydrogen chloride, Cl: -112.3
CN=C(C)S(C)(=O)=O + hydrogen, [H][H] -> CNC(C)S(C)(=O)=O: -101.3
CN=C(C)S(C)(=O)=O + methane, C -> ethane, CC + CN=CS(C)(=O)=O: 33.3
CN=C(C)S(C)(=O)=O + chlorine, ClCl -> CN=C(CCl)S(C)(=O)=O + hydrogen chloride, Cl: -97.7
CN=C(C)SC + hydrogen, [H][H] -> CNC(C)SC: -67.6
CN=C(C)SC + hydrogen peroxide, OO -> CN=C(C)S(C)=O + water, O: -191.1
CN=C(C)SC + chlorine, ClCl -> CN=C(CCl)SC + hydrogen chloride, Cl: -102.1
CN=C(C)SC + methane, C -> ethane, CC + CN=CSC: 24.6
CN=C(C)[N+](=O)[O-] + chlorine, ClCl -> CC(=NCCl)[N+](=O)[O-] + hydrogen chloride, Cl: -109.3
CN=C(C)[N+](=O)[O-] + chlorine, ClCl -> CN=C(CCl)[N+](=O)[O-] + hydrogen chloride, Cl: -98.9
CN=C(C)[N+](=O)[O-] + hydrogen, [H][H] -> CNC(C)[N+](=O)[O-]: -119.4
CN=C(C)[N+](=O)[O-] + 3 hydrogen, [H][H] -> CN=C(C)N + 2 water, O: -492.8
CN=C(C)c1ccco1 + nitric acid, O[N+](=O)[O-] -> CN=C(C)c1cc([N+](=O)[O-])co1 + water, O: -113.2
CN=C(C)c1ccco1 + hydrogen, [H][H] -> CNC(C)c1ccco1: -79.3
CN=C(C)c1ccco1 + chlorine, ClCl -> CN=C(C)c1occc1Cl + hydrogen chloride, Cl: -102.2
CN=C(C)c1ccco1 + methane, C -> ethane, CC + CN=Cc1ccco1: 20.2
CN=C(C)c1cccs1 + chlorine, ClCl -> CN=C(C)c1cc(Cl)cs1 + hydrogen chloride, Cl: -116.9
CN=C(C)c1cccs1 + methane, C -> CC=NC + 2-methylthiophene, Cc1cccs1: 28.5
CN=C(C)c1cccs1 + chlorine, ClCl -> CC(=NCCl)c1cccs1 + hydrogen chloride, Cl: -123.4
CN=C(C)c1cccs1 + chlorine, ClCl -> CN=C(C)c1ccc(Cl)s1 + hydrogen chloride, Cl: -108.7
CN=C(C=O)CS(C)=O + hydroxylamine, NO -> CN=C(C=NO)CS(C)=O + water, O: -56.2
CN=C(C=O)CS(C)=O + hydrogen, [H][H] -> CNC(C=O)CS(C)=O: -78.1
CN=C(C=O)CS(C)=O + methanol, CO -> CN=C(CS(C)=O)C(O)OC: -50.4
CN=C(C=O)CS(C)=O + hydrogen cyanide, C#N -> CN=C(CS(C)=O)C(O)C#N: -59.8
CN=C(CB(O)O)OC + methane, C -> CB(O)O + CN=C(C)OC: 19.8
CN=C(CB(O)O)OC + hydrogen, [H][H] -> CNC(CB(O)O)OC: -35.6
CN=C(CB(O)O)OC + chlorine, ClCl -> COC(CB(O)O)=NCCl + hydrogen chloride, Cl: -124.7
CN=C(CB(O)O)OC + chlorine, ClCl -> CN=C(OC)C(Cl)B(O)O + hydrogen chloride, Cl: -98.4
CN=C(CBr)OC + chlorine, ClCl -> COC(CBr)=NCCl + hydrogen chloride, Cl: -125.1
CN=C(CBr)OC + methane, C -> bromoethane, CCBr + CN=COC: 12.6
CN=C(CBr)OC + methane, C -> bromomethane, CBr + CN=C(C)OC: 2.8
CN=C(CBr)OC + chlorine, ClCl -> CN=C(CBr)OCCl + hydrogen chloride, Cl: -120.9
CN=C(CCF)OC + chlorine, ClCl -> COC(CCF)=NCCl + hydrogen chloride, Cl: -127.5
CN=C(CCF)OC + methane, C -> CCC(=NC)OC + fluoromethane, CF: 23.9
CN=C(CCF)OC + methane, C -> CCCF + CN=COC: 21.8
CN=C(CCF)OC + hydrogen, [H][H] -> CNC(CCF)OC: -55.3
CN=C(CCN)OC + hydrogen, [H][H] -> CNC(CCN)OC: -54.5
CN=C(CCN)OC + methane, C -> CCC(=NC)OC + methylamine, CN: 22.3
CN=C(CCN)OC + chlorine, ClCl -> CN=C(CCN)OCCl + hydrogen chloride, Cl: -121.4
CN=C(CCN)OC + methane, C -> ethylamine, CCN + CN=C(C)OC: 10.9
CN=C(CCO)B(O)O + chlorine, ClCl -> OCCC(=NCCl)B(O)O + hydrogen chloride, Cl: -119.5
CN=C(CCO)B(O)O + chlorine, ClCl -> CN=C(CC(O)Cl)B(O)O + hydrogen chloride, Cl: -145.2
CN=C(CCO)B(O)O -> C=CC(=NC)B(O)O + water, O: 31.1
CN=C(CCO)B(O)O -> CN=C(CC=O)B(O)O + hydrogen, [H][H]: 74.6
CN=C(CCO)OC + methane, C -> ethanol, CCO + CN=C(C)OC: 13.0
CN=C(CCO)OC + methane, C -> CCC(=NC)OC + methanol, CO: 29.4
CN=C(CCO)OC + chlorine, ClCl -> CN=C(CC(O)Cl)OC + hydrogen chloride, Cl: -144.6
CN=C(CCO)OC -> CN=C(CC=O)OC + hydrogen, [H][H]: 80.1